Calculated forces (meV/Å, ±9) and positions (Å), distorted molecules. Atoms in the order of the SMILES, hydrogens last

**O=C(/C=C(\O)Cl)Cc1ccc([N+](=O)[O-])cc1**

Energy above the relaxed shape: 520 meV

24
forces, positions
O 570 316 95 0.224 -3.058 -0.186
C -1073 -888 -629 0.951 -2.067 0.073
C 780 844 329 1.936 -1.583 -0.849
C 44 745 857 2.140 -2.274 -2.010
O 73 -822 -982 1.468 -3.322 -2.340
Cl 4 -29 -135 3.335 -1.788 -3.126
C 1439 2885 -424 0.666 -1.308 1.316
C 1026 -1536 1099 -0.118 0.001 0.938
C -1892 2797 -1122 -1.413 -0.160 0.557
C 594 -3861 91 -2.179 1.052 0.194
C 337 2187 627 -1.544 2.223 0.243
N -919 -1771 -740 -2.312 3.468 -0.101
O 620 973 260 -1.756 4.530 -0.047
O 548 231 331 -3.472 3.291 -0.485
C -4 1603 -301 -0.243 2.379 0.732
C -1331 -1230 -778 0.468 1.278 1.087
H -466 -934 -399 2.521 -0.675 -0.593
H -180 290 447 0.827 -3.524 -1.606
H -562 -348 -237 1.621 -0.975 1.784
H -797 -879 785 0.121 -1.876 2.006
H 21 -270 77 -1.889 -1.116 0.447
H -239 127 100 -3.173 0.949 -0.196
H -214 -711 15 0.168 3.399 0.788
H 1622 281 635 1.454 1.329 1.401

**CCC[C@H](Br)P(C)C**

Energy above the relaxed shape: 2926 meV

22
forces, positions
C -1349 8224 3993 1.058 -3.188 1.017
C 1941 -3729 834 0.562 -2.209 -0.108
C 234 1731 1783 0.179 -0.909 0.459
C -3899 -412 -969 -0.257 0.028 -0.611
Br 1171 750 -854 1.035 0.293 -1.945
P -749 -2020 33 -1.151 1.543 0.167
C 3714 -5126 -3210 -1.717 2.472 -1.281
C 1383 2091 572 0.240 2.484 0.761
H -334 -208 -951 1.907 -2.729 1.603
H -444 409 -886 0.381 -3.309 1.896
H 2150 -7222 -2533 1.315 -4.076 0.858
H -1895 760 1260 1.422 -2.258 -0.899
H -792 -173 -1147 -0.302 -2.727 -0.446
H -483 155 99 1.097 -0.515 0.940
H 1753 -990 -1479 -0.690 -0.828 1.263
H 1252 1579 1397 -1.072 -0.592 -1.231
H -1868 57 579 -0.736 2.616 -1.898
H 952 599 763 -2.447 1.857 -1.893
H -2145 4730 1328 -2.129 3.327 -1.067
H -564 -404 1142 0.964 2.692 -0.095
H 1560 -2959 314 -0.249 3.608 0.966
H -1589 2159 -2070 0.810 1.867 1.657

**NC(=O)C(=O)C(N)=O**

Energy above the relaxed shape: 443 meV

12
forces, positions
N -982 7974 1569 -0.425 -1.977 1.042
C -3 142 11 -0.022 -1.074 0.138
O -34 -22 56 0.489 -1.345 -0.938
C -4 31 6 -0.275 0.373 0.619
O 6 -28 -18 -0.758 0.542 1.709
C -7 30 13 0.073 1.602 -0.255
N 8 -20 -16 0.595 1.324 -1.463
O 5 -21 -11 -0.144 2.708 0.186
H 9 69 -26 -0.822 -1.659 1.907
H 1002 -8173 -1587 -0.317 -2.836 0.871
H 3 9 -1 0.836 2.094 -2.060
H -3 8 5 0.756 0.365 -1.732

**O[C@@H](CCF)[C@H](O)c1ccccc1**

Energy above the relaxed shape: 367 meV

26
forces, positions
O 4 -8 12 0.169 0.359 -2.230
C 1 5 16 -0.310 -0.757 -1.502
C -88 51 -21 0.891 -1.462 -0.910
C -4954 2597 -2447 1.788 -2.045 -1.971
F -101 -95 -88 1.115 -3.060 -2.647
C 1 14 -14 -1.322 -0.321 -0.440
O -3 7 12 -2.309 0.407 -1.168
C -15 13 -24 -0.730 0.488 0.685
C 7 -16 13 -0.520 -0.107 1.927
C -3 -26 12 0.054 0.609 2.971
C 23 18 24 0.417 1.937 2.783
C -2 37 -22 0.203 2.542 1.549
C 4 -12 22 -0.366 1.824 0.504
H -3 3 -4 -0.609 0.816 -2.564
H 4 2 7 -0.838 -1.439 -2.176
H -7 -2 1 1.466 -0.746 -0.319
H 12 11 -13 0.561 -2.260 -0.241
H -93 59 -40 2.070 -1.292 -2.703
H 5231 -2632 2578 2.575 -2.433 -1.586
H 1 -2 7 -1.764 -1.230 -0.019
H 1 -13 -8 -2.873 0.863 -0.539
H 0 14 -4 -0.809 -1.140 2.078
H -4 1 -4 0.211 0.134 3.929
H -12 -5 -17 0.861 2.498 3.594
H -5 -20 5 0.484 3.576 1.398
H -1 -1 -5 -0.524 2.294 -0.455

**O[C@@H]([C@H]1CO1)[C@H](O)CCc1ccccc1**

Energy above the relaxed shape: 9802 meV

31
forces, positions
O -2983 -135 5559 2.003 0.976 2.539
C 6980 -1547 -1197 1.804 0.429 1.340
C -3371 -2380 -3483 2.048 -1.012 1.432
C 4064 -3395 272 2.866 -1.617 2.383
O -1699 2408 901 1.513 -1.822 2.590
C 1051 -4248 -2946 0.695 0.938 0.610
O -425 3643 -5567 0.875 2.216 0.547
C -2562 -2913 3002 -0.522 0.415 1.136
C -5027 2440 -4953 -1.739 0.859 0.481
C -4903 -7948 5211 -1.549 0.410 -1.087
C 1372 847 1914 -2.073 -1.010 -1.420
C -1056 3112 9292 -1.931 -1.517 -2.767
C 1382 -290 -7469 -1.511 -0.634 -3.630
C -7239 -11944 19025 -1.198 0.655 -3.660
C 2443 6202 -7291 -1.293 1.014 -2.158
H 1998 1750 -878 1.334 0.431 3.126
H -2665 -563 -441 2.895 0.764 0.895
H 1192 1277 1554 1.719 -1.615 0.483
H -1789 -801 -679 3.627 -1.064 3.047
H 1304 1445 642 3.137 -2.653 2.012
H 61 336 -470 0.802 0.494 -0.380
H -163 2356 4973 0.822 2.570 1.351
H -218 400 1666 -0.567 0.726 2.144
H 429 2208 -704 -0.560 -0.762 1.261
H 3893 790 -654 -2.922 0.447 0.820
H 1238 -2995 1110 -1.987 2.075 0.313
H 655 1025 -2444 -2.443 -1.628 -0.472
H -1268 -4307 -1782 -2.347 -2.409 -2.708
H 110 -931 -2197 -1.409 -1.081 -4.564
H 6711 12574 -12092 -0.890 1.241 -4.163
H 484 1583 128 -1.066 2.034 -2.015

**CCCO[SiH2]C(C)(C)C**

Energy above the relaxed shape: 1661 meV

27
forces, positions
C 996 -928 3068 1.986 2.803 0.829
C 981 -4589 -818 0.973 2.502 1.961
C 1650 3417 -80 -0.351 1.910 1.401
O -944 -2825 -1663 -0.058 0.803 0.688
Si 1464 398 -1270 -1.317 -0.086 -0.018
C -5233 -260 6129 -0.459 -1.594 -0.996
C 2986 -3286 -2417 0.495 -1.105 -1.873
C 1794 -684 1052 -1.683 -2.342 -1.611
C 261 -357 -1155 0.156 -2.452 0.174
H 53 -589 -286 2.202 1.930 0.254
H -872 -152 -544 2.948 3.171 1.274
H -693 1812 -1568 1.552 3.513 0.226
H -517 1433 -1555 1.378 1.714 2.740
H -529 2952 1710 0.699 3.311 2.498
H -1189 -265 1048 -0.969 1.713 2.229
H 78 -956 481 -0.796 2.744 0.767
H 26 -431 580 -1.918 0.842 -1.073
H 193 -33 -86 -2.350 -0.463 0.985
H -239 1234 23 0.965 -2.043 -2.342
H -1075 1747 -2406 0.099 -0.529 -2.606
H 1806 1294 1157 1.269 -0.609 -1.416
H -189 -541 368 -1.276 -3.223 -2.113
H -960 1163 -826 -2.092 -1.816 -2.420
H 384 -1 -741 -2.422 -2.595 -0.823
H 198 -93 -497 0.896 -1.896 0.759
H -593 82 -231 -0.527 -2.833 0.927
H 165 459 526 0.594 -3.348 -0.323

**C=C(/C=C/c1ccc(Cl)cc1)CCO**

Energy above the relaxed shape: 2017 meV

27
forces, positions
C 1590 30 -1575 0.604 -0.040 -3.392
C 1396 902 5043 0.976 0.000 -2.145
C -1503 -532 -9563 0.012 -0.335 -1.017
C 5319 1693 6870 0.098 -0.319 0.214
C 876 -418 2864 -0.817 -0.658 1.219
C -2540 -254 1227 -0.471 -0.540 2.571
C 3881 1354 -1165 -1.420 -0.846 3.632
C -1429 -338 -2577 -2.624 -1.322 3.339
Cl -1136 -356 1273 -3.749 -1.688 4.513
C 1491 -566 658 -2.972 -1.471 1.974
C -4277 -263 -1043 -2.005 -1.244 0.992
C -2208 382 -2768 2.358 0.572 -1.659
C -1562 -2590 4244 2.220 2.073 -1.332
O -2583 700 -2666 1.874 2.851 -2.357
H -901 -93 34 1.390 0.177 -4.133
H -1150 -248 -740 -0.329 -0.455 -3.626
H 173 90 446 -0.934 -0.657 -1.492
H -1911 -555 -982 1.129 0.016 0.684
H 1306 454 9 0.416 -0.099 2.914
H -31 -132 433 -1.097 -0.628 4.629
H -611 -59 -276 -3.903 -1.925 1.736
H 482 -232 130 -2.405 -1.333 -0.021
H 298 259 70 3.016 0.435 -2.517
H 449 -726 1401 2.746 0.012 -0.867
H 1146 -36 -2508 1.513 2.152 -0.320
H 1500 853 188 3.146 2.358 -0.934
H 1935 681 974 1.014 2.505 -2.772

**O=C(O)[C@H](O)NB(O)O**

Energy above the relaxed shape: 212 meV

15
forces, positions
O -29 -38 -74 -2.759 0.008 0.896
C -27 -44 -83 -1.791 -0.551 0.444
O -24 -30 -22 -1.849 -1.494 -0.501
C -663 554 482 -0.366 -0.217 0.863
O 5322 -2364 -1109 -0.470 0.354 2.164
N -20 -2 195 0.199 0.662 -0.118
B 48 19 -24 1.440 0.469 -0.766
O -5 -19 9 2.120 -0.697 -0.518
O -26 -6 21 1.862 1.465 -1.612
H 8 -4 0 -2.780 -1.602 -0.733
H 23 91 252 0.234 -1.123 0.880
H -4631 1870 361 -1.276 0.706 2.275
H 5 -28 1 -0.286 1.535 -0.244
H 7 3 1 2.950 -0.789 -0.982
H 14 -5 -10 2.702 1.307 -2.037